Acidities, calculated (isolated molecules, 298.15 K, machine-learned potential, ±1.9 kJ/mol)

N#CCN1C=CCC1:

ion formed: atom, deprotonation enthalpy (kJ/mol)
N#C[CH-]N1C=CCC1: C, 1536.7

NC(=O)N1C=CCC1:

[NH-]C(=O)N1C=CCC1: N, 1490.6